Conformers, computed (gas phase, atoms numbered as in the SMILES, hydrogens last, from a machine-learned potential, ±0.1 kcal/mol)

C=C(C)c1ccc(-c2ccc([N+](=O)[O-])cc2)o1:

conformer  shape                                                   ΔE (kcal/mol)
1          C1-C2-C4-C5 180°; C6-C7-C8-C9 0°; C10-C11-N12-O13 0°    0.00
2          C1-C2-C4-C5 -5°; C6-C7-C8-C9 -177°; C10-C11-N12-O13 0°  1.44

C=C(C)c1ccc(C#CC)o1:

conformer  shape              ΔE (kcal/mol)
1          C1-C2-C4-C5 -180°  0.00
2          C1-C2-C4-C5 0°     1.48

C=C(C)c1ccc(C2CCC2)o1:

conformer  shape                               ΔE (kcal/mol)
1          C1-C2-C4-C5 180°; C6-C7-C8-C9 128°  0.00
2          C1-C2-C4-C5 -179°; C6-C7-C8-C9 3°   0.69
3          C1-C2-C4-C5 178°; C6-C7-C8-C9 105°  1.28
4          C1-C2-C4-C5 -180°; C6-C7-C8-C9 52°  1.39
5          C1-C2-C4-C5 -1°; C6-C7-C8-C9 127°   1.67

C=C(C)c1ccc([C@@H]2CO2)o1:

conformer  shape                               ΔE (kcal/mol)
1          C1-C2-C4-C5 -180°; C6-C7-C8-C9 64°  0.00
2          C1-C2-C4-C5 179°; C6-C7-C8-C9 -13°  0.43
3          C1-C2-C4-C5 9°; C6-C7-C8-C9 62°     1.66
4          C1-C2-C4-C5 -16°; C6-C7-C8-C9 -14°  1.95